**Geometry (computed, gas phase, Å, at the energy minimum)**

O=C(O)[C@@H]1CCC[C@@H]1COCc1ccc(C#CCO)[nH]1, C15H19NO4:

Rotational constants (GHz): 0.444, 0.211, 0.185

39
O=C(O)[C@@H]1CCC[C@@H]1COCc1ccc(C#CCO)[nH]1
H 2.5378 3.1312 -0.4621
C -3.1581 -1.2193 2.1418
O 1.0225 -2.0509 0.1574
C -2.5117 -0.3182 -0.2378
C -3.1537 0.5853 -1.0645
C -0.0508 -0.2641 -2.9388
H -0.0549 -1.2581 -3.3845
H 0.8316 2.6205 1.1268
H 0.5118 1.3618 -1.0447
H 1.5785 1.8346 -2.3728
H -0.6414 -1.3003 -0.4516
C 1.7492 2.0612 1.3004
H -2.6005 -2.1110 3.9469
H -3.9611 -0.9990 4.0695
H 3.4166 -0.1926 0.8867
C -2.3404 0.7539 -2.2098
H 3.4906 0.7477 -1.3060
C 2.7388 2.2357 0.1262
O 1.1808 -0.1883 -2.2353
O 3.0926 -2.0764 -0.6747
O -4.4670 -2.8188 3.3731
H -2.5341 1.3929 -3.0546
C 2.0699 -1.4801 -0.0432
C 1.4513 0.5471 1.3876
H 1.5677 0.1517 2.3945
C 2.6063 0.9557 -0.7043
C -1.2352 -0.0578 -2.0569
N -1.3535 -0.7095 -0.8652
H 0.4300 0.3291 1.0786
H 2.7733 -2.9422 -0.9583
H -4.2041 -3.3999 2.6564
C -3.5115 -1.7709 3.4481
H -0.0837 0.4744 -3.7461
C 2.4363 -0.0960 0.4123
C -2.8660 -0.8087 1.0412
H 3.7590 2.3159 0.5015
C 1.3983 1.0629 -1.6147
H 2.1784 2.4386 2.2263
H -4.0937 1.0620 -0.8492

O=C(O)[C@@H]1CC(=O)N(C(F)(F)F)C1, C6H6F3NO3:

Rotational constants (GHz): 1.633, 0.471, 0.403

19
O=C(O)[C@@H]1CC(=O)N(C(F)(F)F)C1
H 3.5488 -0.6822 1.9545
O 2.6133 -0.8995 1.8523
N -1.2114 0.2833 -0.4907
H 0.2689 -2.3349 0.5249
C 0.6059 -0.1734 0.8714
H 1.1082 -1.5038 -0.7852
H 0.1274 -0.3301 1.8384
C -0.0821 0.9729 0.1330
C -0.9583 -1.0675 -0.7192
H -0.4281 1.7529 0.8030
C 0.3431 -1.3962 -0.0136
O -1.6406 -1.8092 -1.3741
F -2.2306 2.2445 -0.8375
C 2.0672 0.0815 1.1100
O 2.6938 1.0193 0.6942
F -3.3729 0.4416 -1.1382
C -2.1710 0.9796 -1.2569
H 0.5854 1.4129 -0.6087
F -1.8670 1.0084 -2.5575